Electron affinities of radicals (computed, isolated molecules, 298.15 K, ±2 kJ/mol)

radical: anion, electron affinity (kJ/mol)
CSc1ccncc1C([O])=O: CSc1ccncc1C(=O)[O-], 347.4